## Calculated geometry (gas phase, Å, at the energy minimum)

### CC(C)COC(=O)c1cccc(C(=O)O)c1, C12H14O4

30
CC(C)COC(=O)c1cccc(C(=O)O)c1
H -2.459 -0.208 -4.215
C -0.315 1.229 0.027
O -0.275 2.300 -0.527
H -0.964 0.284 -5.006
H -2.128 1.389 -1.675
C -1.718 0.382 -1.660
H 0.267 -1.505 -1.942
H -1.090 -1.996 -2.959
C 1.148 1.950 1.880
H -0.158 -1.144 1.396
C 1.145 -1.911 3.679
H 1.143 2.924 1.412
C 1.124 -0.579 3.026
H -2.527 -0.347 -1.641
H 2.402 0.239 4.527
H 0.490 -3.646 3.533
C -0.272 -1.279 -2.860
C 1.853 0.449 3.621
C 0.404 -0.347 1.857
O 0.408 -2.830 3.024
C -0.812 0.144 -2.854
O -1.021 0.180 -0.416
H 2.426 2.512 3.507
C -1.589 0.446 -4.129
C 0.419 0.922 1.285
H 0.021 0.847 -2.777
H 0.407 -1.429 -3.699
O 1.749 -2.168 4.689
C 1.863 1.714 3.047
H -1.938 1.479 -4.148

Rotational constants (GHz): 0.967, 0.259, 0.215

### N#C[C@](O)(F)CBr, C3H3BrFNO

10
N#C[C@](O)(F)CBr
F 0.128 -0.523 1.625
C -0.287 0.049 0.445
Br 0.778 -2.124 -1.045
O -1.542 -0.377 0.124
C 0.768 -0.240 -0.616
C -0.346 1.515 0.661
H 1.754 0.021 -0.247
H -1.468 -1.283 -0.205
N -0.321 2.662 0.786
H 0.536 0.299 -1.528

Rotational constants (GHz): 4.417, 0.888, 0.858